Conformers, computed (isolated molecules, atoms numbered as in the SMILES, hydrogens last, machine-learned potential, ±0.004 eV):

C=C/C=C/CC=C:

conformer: shape, ΔE (eV)
1: C1-C2-C3-C4 -180°; C3-C4-C5-C6 117°; C4-C5-C6-C7 117°, 0.000
2: C1-C2-C3-C4 180°; C3-C4-C5-C6 115°; C4-C5-C6-C7 -8°, 0.007
3: C1-C2-C3-C4 -180°; C3-C4-C5-C6 -11°; C4-C5-C6-C7 118°, 0.010
4: C1-C2-C3-C4 180°; C3-C4-C5-C6 119°; C4-C5-C6-C7 -121°, 0.022
5: C1-C2-C3-C4 34°; C3-C4-C5-C6 116°; C4-C5-C6-C7 117°, 0.129

17
C=C/C=C/CC=C conformer 1, 0.000 eV
C 1.8271 -2.7892 -1.5154
C 0.7444 -2.1113 -1.1160
C 0.7900 -0.9801 -0.2056
C -0.2960 -0.3092 0.1998
C -0.2697 0.8681 1.1275
C -0.7749 2.1126 0.4562
C -1.8631 2.7805 0.8348
H 2.8152 -2.5164 -1.1691
H 1.7489 -3.6264 -2.1924
H -0.2345 -2.4053 -1.4777
H 1.7682 -0.6799 0.1581
H -1.2705 -0.6099 -0.1731
H -0.8884 0.6660 2.0050
H 0.7541 1.0229 1.4756
H -0.2082 2.4555 -0.4027
H -2.4506 2.4563 1.6842
H -2.1920 3.6659 0.3108

17
C=C/C=C/CC=C conformer 2, 0.007 eV
C 1.6130 2.8567 -0.9785
C 1.2263 1.5829 -1.1150
C 0.8205 0.7415 -0.0023
C 0.4269 -0.5312 -0.1352
C 0.0166 -1.4086 1.0020
C -1.4251 -1.8385 0.9690
C -2.3473 -1.3789 0.1251
H 1.6380 3.3295 -0.0055
H 1.9123 3.4500 -1.8293
H 1.2080 1.1318 -2.1010
H 0.8486 1.1890 0.9868
H 0.3914 -0.9682 -1.1286
H 0.6389 -2.3093 1.0079
H 0.2167 -0.9004 1.9488
H -1.7091 -2.5788 1.7088
H -3.3665 -1.7339 0.1687
H -2.1090 -0.6336 -0.6215

17
C=C/C=C/CC=C conformer 3, 0.010 eV
C 0.3000 2.2184 2.4364
C 0.1529 2.0897 1.1124
C 0.1057 0.8091 0.4272
C -0.0385 0.6904 -0.8989
C -0.0950 -0.6058 -1.6566
C 0.2799 -1.8085 -0.8499
C -0.5419 -2.8229 -0.5881
H 0.3323 3.1888 2.9084
H 0.3916 1.3487 3.0732
H 0.0642 2.9770 0.4953
H 0.1895 -0.0811 1.0413
H -0.1297 1.5943 -1.4931
H -1.0985 -0.7410 -2.0695
H 0.5757 -0.5266 -2.5176
H 1.2921 -1.8305 -0.4605
H -0.2200 -3.6734 -0.0053
H -1.5602 -2.8265 -0.9546

17
C=C/C=C/CC=C conformer 4, 0.022 eV
C -2.8624 -2.0581 0.4428
C -1.5954 -1.8752 0.0528
C -1.0091 -0.5717 -0.2071
C 0.2605 -0.3943 -0.5927
C 0.8885 0.9412 -0.8546
C 2.0567 1.1970 0.0530
C 2.1443 2.2270 0.8917
H -3.2583 -3.0454 0.6260
H -3.5286 -1.2178 0.5863
H -0.9486 -2.7349 -0.0835
H -1.6522 0.2932 -0.0755
H 0.8970 -1.2662 -0.7135
H 0.1466 1.7315 -0.7339
H 1.2355 0.9734 -1.8923
H 2.8662 0.4756 0.0113
H 3.0068 2.3630 1.5275
H 1.3526 2.9616 0.9617

C/C(O)=C/C(=O)CC1CCC1:

1: C1-C2-O3-H15 180°; C2-C4-C5-O6 0°; C4-C5-C7-C8 -177°; C5-C7-C8-C9 175°; hydrogen bond O3-H···O6 1.66 Å, 0.000
2: C1-C2-O3-H15 180°; C2-C4-C5-O6 -1°; C4-C5-C7-C8 -80°; C5-C7-C8-C9 -65°; hydrogen bond O3-H···O6 1.64 Å, 0.005
3: C1-C2-O3-H15 180°; C2-C4-C5-O6 0°; C4-C5-C7-C8 102°; C5-C7-C8-C9 -175°; hydrogen bond O3-H···O6 1.63 Å, 0.008
4: C1-C2-O3-H15 -180°; C2-C4-C5-O6 0°; C4-C5-C7-C8 -81°; C5-C7-C8-C9 -169°; hydrogen bond O3-H···O6 1.64 Å, 0.029

C/C(O)=C\C(=O)CC1CCC1:

1: C1-C2-O3-H15 180°; C2-C4-C5-O6 -1°; C4-C5-C7-C8 -173°; C5-C7-C8-C9 71°, 0.000
2: C1-C2-O3-H15 -179°; C2-C4-C5-O6 3°; C4-C5-C7-C8 76°; C5-C7-C8-C9 168°, 0.019
3: C1-C2-O3-H15 -1°; C2-C4-C5-O6 1°; C4-C5-C7-C8 176°; C5-C7-C8-C9 -71°, 0.033

O=C(OC#Cc1ccc2ncoc2c1)c1nnncc1S:

1: O1-C2-O3-C4 0°; O1-C2-C15-N16 -179°; C19-C20-S21-H27 180°, 0.000
2: O1-C2-O3-C4 0°; O1-C2-C15-N16 -180°; C19-C20-S21-H27 179°, 0.000
3: O1-C2-O3-C4 1°; O1-C2-C15-N16 176°; C19-C20-S21-H27 -179°, 0.010
4: O1-C2-O3-C4 -1°; O1-C2-C15-N16 -179°; C19-C20-S21-H27 180°, 0.017